## Computed effects of one substituent (isolated molecules, 298.15 K, ±0.02 eV)

### Addition of methanol to the carbonyl group with CO

substituent: molecule, product, reaction enthalpy (eV)
- chloro: NCC(=O)CCl, COC(O)(CN)CCl, -0.598
- propynyl: CC#CCC(=O)CN, CC#CCC(O)(CN)OC, -0.568
- carboxy: NCC(=O)CC(=O)O, COC(O)(CN)CC(=O)O, -0.538
- hydroxy: NCC(=O)CO, COC(O)(CN)CO, -0.518
- dimethylamino: CN(C)CC(=O)CN, COC(O)(CN)CN(C)C, -0.516
- H: CC(=O)CN, COC(C)(O)CN, -0.516
- ethynyl: C#CCC(=O)CN, C#CCC(O)(CN)OC, -0.478
- trifluoromethyl: NCC(=O)CC(F)(F)F, COC(O)(CN)CC(F)(F)F, -0.431

### Bond dissociation enthalpy

substituent: molecule, product, bond dissociation enthalpy (eV)
- benzyl: C=CCC(N)Cc1ccccc1, C=C[CH]C(N)Cc1ccccc1 + [H], 3.754
- H: C=CCCN, C=C[CH]CN + [H], 3.755
- difluoromethyl: C=CCC(N)C(F)F, C=C[CH]C(N)C(F)F + [H], 3.795
- carboxymethyl: C=CCC(N)CC(=O)O, C=C[CH]C(N)CC(=O)O + [H], 3.802
- methyl: C=CCC(C)N, C=C[CH]C(C)N + [H], 3.810
- nitro: C=CCC(N)[N+](=O)[O-], C=C[CH]C(N)[N+](=O)[O-] + [H], 3.819
- cyanomethyl: C=CCC(N)CC#N, C=C[CH]C(N)CC#N + [H], 3.831
- cyano: C=CCC(N)C#N, C=C[CH]C(N)C#N + [H], 3.850

### Proton affinity

substituent: molecule | product | proton affinity (eV)
- methylsulfonyl: CS(=O)(=O)c1cccnc1N | CS(=O)(=O)c1ccc[nH+]c1N | 9.462
- fluoro: Nc1ncccc1F | Nc1[nH+]cccc1F | 9.584
- formyl: Nc1ncccc1C=O | Nc1[nH+]cccc1C=O | 9.591
- mercapto: Nc1ncccc1S | Nc1[nH+]cccc1S | 9.724
- methoxycarbonyl: COC(=O)c1cccnc1N | COC(=O)c1ccc[nH+]c1N | 9.802
- H: 2-aminopyridine, Nc1ccccn1 | Nc1cccc[nH+]1 | 9.829
- amino: Nc1cccnc1N | Nc1ccc[nH+]c1N | 9.921
- acetamido: CC(=O)Nc1cccnc1N | CC(=O)Nc1ccc[nH+]c1N | 9.930